# Conformers, computed (gas phase, atoms numbered as in the SMILES, hydrogens last, from a machine-learned potential, ±0.4 kJ/mol)

## ON[C@H]1NC[C@@H](CCc2cnc[nH]2)S1

| conformer | shape | ΔE (kJ/mol) |
| --- | --- | --- |
| 1 | H15-O1-N2-C3 -45°; O1-N2-C3-N4 56°; C5-C6-C7-C8 175°; C6-C7-C8-C9 53°; C7-C8-C9-C10 95°; hydrogen bond O1-H···N4 2.20 Å | 0.0 |
| 2 | H15-O1-N2-C3 117°; O1-N2-C3-N4 177°; C5-C6-C7-C8 48°; C6-C7-C8-C9 58°; C7-C8-C9-C10 -110°; hydrogen bond O1-H···N11 2.04 Å | 3.7 |
| 3 | H15-O1-N2-C3 -44°; O1-N2-C3-N4 55°; C5-C6-C7-C8 179°; C6-C7-C8-C9 59°; C7-C8-C9-C10 -101°; hydrogen bond O1-H···N4 2.19 Å | 6.8 |
| 4 | H15-O1-N2-C3 132°; O1-N2-C3-N4 -64°; C5-C6-C7-C8 173°; C6-C7-C8-C9 53°; C7-C8-C9-C10 86° | 7.6 |
| 5 | H15-O1-N2-C3 -44°; O1-N2-C3-N4 55°; C5-C6-C7-C8 -64°; C6-C7-C8-C9 -55°; C7-C8-C9-C10 115°; hydrogen bond O1-H···N4 2.19 Å | 7.7 |

## ON[C@H]1NC[C@H]2CCCC[C@H]21

| conformer | shape | ΔE (kJ/mol) |
| --- | --- | --- |
| 1 | H12-O1-N2-C3 125°; O1-N2-C3-N4 64°; C5 on C6 axial; C3 on C11 equatorial | 0.0 |
| 2 | H12-O1-N2-C3 35°; O1-N2-C3-N4 -37°; C5 on C6 equatorial; C3 on C11 axial; hydrogen bond O1-H···N4 2.00 Å | 4.3 |
| 3 | H12-O1-N2-C3 127°; O1-N2-C3-N4 68°; C5 on C6 equatorial; C3 on C11 axial | 5.4 |
| 4 | H12-O1-N2-C3 127°; O1-N2-C3-N4 160°; C5 on C6 axial; C3 on C11 equatorial | 7.2 |
| 5 | H12-O1-N2-C3 -125°; O1-N2-C3-N4 -179°; C5 on C6 equatorial; C3 on C11 axial | 11.3 |

## ON[C@H]1NC[C@H]2CCCC[C@@H]21

| conformer | shape | ΔE (kJ/mol) |
| --- | --- | --- |
| 1 | H12-O1-N2-C3 42°; O1-N2-C3-N4 -45°; C5 on C6 equatorial; C3 on C11 equatorial; hydrogen bond O1-H···N4 2.08 Å | 0.0 |
| 2 | H12-O1-N2-C3 121°; O1-N2-C3-N4 55°; C5 on C6 equatorial; C3 on C11 equatorial | 7.1 |
| 3 | H12-O1-N2-C3 -127°; O1-N2-C3-N4 -171°; C5 on C6 equatorial; C3 on C11 equatorial | 9.5 |
| 4 | H12-O1-N2-C3 -126°; O1-N2-C3-N4 -56°; C5 on C6 equatorial; C3 on C11 equatorial | 11.4 |
| 5 | H12-O1-N2-C3 -124°; O1-N2-C3-N4 -177°; C5 on C6 equatorial; C3 on C11 equatorial | 14.0 |

## ON[C@H]1NC[C@@H]2CCCC[C@@H]21

| conformer | shape | ΔE (kJ/mol) |
| --- | --- | --- |
| 1 | H12-O1-N2-C3 43°; O1-N2-C3-N4 -44°; C5 on C6 equatorial; C3 on C11 axial; hydrogen bond O1-H···N4 2.08 Å | 0.0 |
| 2 | H12-O1-N2-C3 -127°; O1-N2-C3-N4 -49°; C5 on C6 equatorial; C3 on C11 axial | 7.5 |
| 3 | H12-O1-N2-C3 -97°; O1-N2-C3-N4 75°; C5 on C6 equatorial; C3 on C11 axial | 7.6 |
| 4 | H12-O1-N2-C3 -128°; O1-N2-C3-N4 -171°; C5 on C6 equatorial; C3 on C11 axial | 12.6 |
| 5 | H12-O1-N2-C3 -42°; O1-N2-C3-N4 52°; hydrogen bond O1-H···N4 2.11 Å | 16.2 |

## ON[C@H]1NC[C@H]2CCCCC[C@@]2(Cc2cccc3ncsc23)N1

| conformer | shape | ΔE (kJ/mol) |
| --- | --- | --- |
| 1 | H24-O1-N2-C3 100°; O1-N2-C3-N4 -75°; C11-C12-C13-C14 46°; C12-C13-C14-C15 -93°; N2 on C3 equatorial; C7 on C6 axial; C11 on C12 equatorial; C13 on C12 axial | 0.0 |
| 2 | H24-O1-N2-C3 124°; O1-N2-C3-N4 57°; C11-C12-C13-C14 -59°; C12-C13-C14-C15 -84°; N2 on C3 equatorial; C7 on C6 axial; C11 on C12 equatorial; C13 on C12 axial | 7.3 |
| 3 | H24-O1-N2-C3 109°; O1-N2-C3-N4 156°; C11-C12-C13-C14 54°; C12-C13-C14-C15 74°; N2 on C3 equatorial; C7 on C6 axial; C11 on C12 equatorial; C13 on C12 axial | 7.4 |
| 4 | H24-O1-N2-C3 123°; O1-N2-C3-N4 57°; C11-C12-C13-C14 -51°; C12-C13-C14-C15 90°; N2 on C3 equatorial; C7 on C6 axial; C11 on C12 equatorial; C13 on C12 axial | 8.5 |
| 5 | H24-O1-N2-C3 99°; O1-N2-C3-N4 -74°; C11-C12-C13-C14 -61°; C12-C13-C14-C15 -85°; N2 on C3 equatorial; C7 on C6 axial; C11 on C12 equatorial; C13 on C12 axial | 8.6 |

## ON[C@H]1NC[C@@H]2CCCCC[C@]2(Cc2cccc3ncsc23)N1

| conformer | shape | ΔE (kJ/mol) |
| --- | --- | --- |
| 1 | H24-O1-N2-C3 38°; O1-N2-C3-N4 -45°; C11-C12-C13-C14 -65°; C12-C13-C14-C15 -79°; hydrogen bond O1-H···N4 2.06 Å | 0.0 |
| 2 | H24-O1-N2-C3 124°; O1-N2-C3-N4 62°; C11-C12-C13-C14 168°; C12-C13-C14-C15 61°; N2 on C3 equatorial; C7 on C6 equatorial; C11 on C12 axial; C13 on C12 equatorial | 9.5 |
| 3 | H24-O1-N2-C3 41°; O1-N2-C3-N4 -53°; C11-C12-C13-C14 -41°; C12-C13-C14-C15 -60°; N2 on C3 equatorial; C7 on C6 equatorial; C11 on C12 axial; C13 on C12 equatorial; hydrogen bond O1-H···N4 2.09 Å | 14.9 |
| 4 | H24-O1-N2-C3 -118°; O1-N2-C3-N4 77°; C11-C12-C13-C14 180°; C12-C13-C14-C15 -90° | 15.0 |
| 5 | H24-O1-N2-C3 -126°; O1-N2-C3-N4 68°; C11-C12-C13-C14 177°; C12-C13-C14-C15 16°; N2 on C3 equatorial; C7 on C6 equatorial; C11 on C12 axial; C13 on C12 equatorial | 16.2 |